**Computed geometry (isolated molecules, Å, at the energy minimum)**

30
C12H10N4O4
H -1.099 2.824 1.171
C 0.750 -1.911 -0.990
O -1.018 1.130 0.076
C -0.318 2.956 -3.160
C -1.057 0.542 3.924
O 2.086 -3.603 -2.737
C 1.264 -1.525 -2.243
H -0.540 3.867 -3.659
C -1.050 -1.161 2.025
C -0.427 2.389 0.438
H -2.027 -0.777 1.734
C -0.262 0.329 -0.716
C -0.296 -0.082 2.789
N 2.055 -2.432 -3.070
H -1.518 -0.222 4.550
O 0.822 0.247 2.478
H -1.196 -2.027 2.670
N 0.836 -3.062 -0.245
C 1.004 -0.263 -2.711
H -0.393 1.163 4.516
H -0.346 3.046 -0.423
N 0.191 -2.869 0.858
N -0.330 -1.623 0.872
C 0.229 0.669 -1.973
H 1.389 0.024 -3.677
C 0.007 -0.973 -0.268
O 2.626 -1.955 -4.043
H 0.550 2.219 0.886
H -1.862 1.155 3.514
C -0.069 1.924 -2.587

Structure: C#Cc1cc([N+](=O)[O-])c2nnn(CC(C)=O)c2c1OC

18
C10H6FN
C 0.903 -0.718 -2.384
C -1.716 0.414 0.084
H -2.291 1.475 4.497
C 0.922 -0.240 -0.150
H 1.095 0.173 1.972
C -1.267 0.046 -1.159
H 0.597 -0.869 -3.404
F -3.009 0.743 0.233
C -1.438 0.859 2.487
C 0.453 0.135 1.104
C 2.165 -0.901 -1.891
C -0.893 0.469 1.228
N 2.183 -0.616 -0.547
H 3.061 -1.217 -2.394
C 0.088 -0.294 -1.288
H 2.988 -0.670 0.046
H -1.952 0.026 -1.993
C -1.888 1.185 3.558

Structure: C#Cc1cc2[nH]ccc2cc1F